Relaxed molecules: calculated positions (Å); atoms in the order of the SMILES, hydrogens last

## CC(=O)NCNC(=O)CON=O

atom x y z
C1 -1.080 -0.167 -3.260
C2 -0.198 -0.679 -2.152
O3 1.019 -0.647 -2.215
N4 -0.840 -1.214 -1.073
C5 -0.066 -1.598 0.080
N6 0.441 -0.471 0.834
C7 -0.429 0.289 1.532
O8 -1.612 0.019 1.656
C9 0.138 1.525 2.203
O10 1.509 1.747 1.896
N11 2.314 1.424 3.052
O12 3.447 1.547 2.811
H13 -0.905 -0.773 -4.146
H14 -2.137 -0.199 -3.009
H15 -0.789 0.854 -3.492
H16 -1.813 -1.008 -0.930
H17 -0.700 -2.190 0.732
H18 0.784 -2.183 -0.253
H19 1.334 -0.082 0.586
H20 -0.429 2.389 1.866
H21 0.012 1.416 3.279

Double bonds: C2=O3, C7=O8, N11=O12

## C=C(C)CC(=O)[SiH3]

atom x y z
C1 0.044 1.760 -0.775
C2 -0.158 0.451 -0.949
C3 0.686 -0.385 -1.863
C4 -1.224 -0.290 -0.184
C5 -0.559 -1.114 0.906
O6 -0.586 -2.330 0.896
Si7 0.445 -0.233 2.294
H8 0.833 2.279 -1.300
H9 -0.583 2.341 -0.111
H10 0.072 -0.827 -2.649
H11 1.145 -1.213 -1.320
H12 1.472 0.207 -2.326
H13 -1.785 -0.968 -0.829
H14 -1.907 0.421 0.286
H15 1.860 -0.188 1.883
H16 -0.048 1.138 2.527
H17 0.295 -1.047 3.512

Double bonds: C1=C2, C5=O6

## N=C(CC1CC1)OC[C@@H]1CO1

atom x y z
N1 -0.139 1.185 -0.671
C2 -0.228 0.434 0.347
C3 0.818 0.133 1.387
C4 2.064 0.959 1.256
C5 3.097 0.576 0.230
C6 3.376 0.373 1.693
O7 -1.360 -0.244 0.627
C8 -2.444 -0.075 -0.292
C9 -2.261 -0.904 -1.522
C10 -3.428 -1.464 -2.197
O11 -2.589 -2.290 -1.390
H12 0.786 1.600 -0.701
H13 0.361 0.263 2.369
H14 1.061 -0.929 1.305
H15 1.938 2.019 1.433
H16 3.629 1.364 -0.280
H17 2.894 -0.299 -0.370
H18 3.364 -0.639 2.069
H19 4.092 1.026 2.166
H20 -3.324 -0.416 0.248
H21 -2.536 0.978 -0.555
H22 -1.369 -0.706 -2.100
H23 -3.384 -1.661 -3.261
H24 -4.416 -1.282 -1.790

Double bond: N1=C2

## O=C(/C=C/[C@@H]1CO1)Cc1ccc([N+](=O)[O-])cc1

atom x y z
O1 1.798 -0.107 -2.718
C2 0.800 -0.429 -2.107
C3 -0.383 0.456 -1.978
C4 -0.408 1.656 -2.563
C5 -1.541 2.591 -2.445
C6 -1.839 3.243 -1.161
O7 -2.641 2.167 -1.645
C8 0.710 -1.766 -1.391
C9 0.673 -1.552 0.100
C10 1.791 -1.022 0.748
C11 1.777 -0.792 2.115
C12 0.625 -1.097 2.825
N13 0.602 -0.860 4.274
O14 -0.428 -1.128 4.874
O15 1.614 -0.411 4.791
C16 -0.502 -1.619 2.216
C17 -0.470 -1.843 0.845
H18 -1.232 0.114 -1.398
H19 0.448 1.974 -3.147
H20 -1.825 3.119 -3.348
H21 -2.324 4.211 -1.155
H22 -1.219 3.000 -0.307
H23 -0.195 -2.285 -1.712
H24 1.579 -2.355 -1.678
H25 2.677 -0.786 0.172
H26 2.633 -0.387 2.633
H27 -1.376 -1.841 2.807
H28 -1.341 -2.253 0.353

Double bonds: O1=C2, C3=C4, N13=O14
Aromatic bonds: C9:C10, C9:C17, C10:C11, C11:C12, C12:C16, C16:C17

## O=C1NC(=O)[C@@H](CCl)[C@@H]1Cl

atom x y z
O1 -1.526 -0.401 -2.589
C2 -0.930 -0.410 -1.549
N3 -0.350 -1.521 -0.956
C4 0.195 -1.293 0.293
O5 0.773 -2.101 0.969
C6 -0.116 0.153 0.662
C7 1.054 0.838 1.333
Cl8 2.446 0.970 0.225
C9 -0.612 0.774 -0.639
Cl10 -2.003 1.843 -0.438
H11 -0.342 -2.426 -1.397
H12 -0.939 0.115 1.380
H13 0.792 1.846 1.642
H14 1.385 0.257 2.188
H15 0.175 1.353 -1.122

Double bonds: O1=C2, C4=O5

## NC[C@@H](O)CCl

atom x y z
N1 0.061 1.301 1.023
C2 -0.354 0.962 -0.341
C3 0.313 -0.345 -0.744
O4 1.710 -0.245 -0.563
C5 -0.167 -1.541 0.065
Cl6 -1.911 -1.851 -0.177
H7 -0.555 0.878 1.705
H8 0.021 2.297 1.175
H9 0.015 1.738 -1.010
H10 -1.436 0.887 -0.467
H11 0.128 -0.537 -1.801
H12 1.815 0.269 0.250
H13 -0.009 -1.380 1.128
H14 0.367 -2.433 -0.244